Computed electron affinities of radicals (isolated molecules, 298.15 K, ±0.5 kcal/mol):

| radical | anion | electron affinity (kcal/mol) |
| --- | --- | --- |
| CN=C(C[NH])N(C)C | CN=C(C[NH-])N(C)C | 26.6 |
| C=C[C]1C(=O)OCC1N(C)C | C=C[C-]1C(=O)OCC1N(C)C | 46.8 |
| CSCS(=O)(=O)N[CH]C#N | CSCS(=O)(=O)N[CH-]C#N | 49.6 |
| CC(=O)CC(=O)[CH]c1cccs1 | CC(=O)CC(=O)[CH-]c1cccs1 | 53.7 |
| [CH2]C(=O)CC=S | [CH2-]C(=O)CC=S | 54.3 |
| [CH2]C(=O)CC(=O)Cc1cccs1 | [CH2-]C(=O)CC(=O)Cc1cccs1 | 56.7 |
| CS[CH]S(=O)(=O)NCC#N | CS[CH-]S(=O)(=O)NCC#N | 61.8 |
| CC(=O)[CH]C=S | CC(=O)[CH-]C=S | 67.8 |
| CC(=O)[CH]C(=O)Cc1cccs1 | CC(=O)[CH-]C(=O)Cc1cccs1 | 69.9 |
| COP(=O)([CH]C(=O)OCCl)OC | COP(=O)([CH-]C(=O)OCCl)OC | 75.6 |
| CSCS(=O)(=O)[N]CC#N | CSCS(=O)(=O)[N-]CC#N | 87.0 |